# Conformers (computed, gas phase, atoms numbered as in the SMILES, hydrogens last, machine-learned potential, ±0.4 kJ/mol)

## O=C(N[C@]12CNCCS[C@H]1CN2)[C@@H]1CC[C@@H]2CCCC[C@@H]2NC1

conformer: shape | energy above the lowest (kJ/mol)
1: O1-C2-N3-C4 -4°; C2-N3-C4-C5 74°; O1-C2-C13-C14 86°; C15 on C16 equatorial; N22 on C21 axial | 0.0
2: O1-C2-N3-C4 3°; C2-N3-C4-C5 70°; O1-C2-C13-C14 21°; C15 on C16 equatorial; N22 on C21 axial | 3.2
3: O1-C2-N3-C4 -6°; C2-N3-C4-C5 -77°; O1-C2-C13-C14 -155°; C15 on C16 equatorial; N22 on C21 axial; hydrogen bond N12-H···O1 2.18 Å | 3.8
4: O1-C2-N3-C4 -6°; C2-N3-C4-C5 -76°; O1-C2-C13-C14 -126°; C15 on C16 equatorial; N22 on C21 axial; hydrogen bond N12-H···O1 2.20 Å | 5.2

## O=C(N[C@]12CNCCS[C@@H]1CN2)[C@H]1CC[C@H]2CCCC[C@@H]2NC1

1: O1-C2-N3-C4 3°; C2-N3-C4-C5 -75°; O1-C2-C13-C14 -73°; C15 on C16 equatorial; N22 on C21 equatorial | 0.0
2: O1-C2-N3-C4 0°; C2-N3-C4-C5 -72°; O1-C2-C13-C14 -31°; C15 on C16 equatorial; N22 on C21 equatorial | 1.6
3: O1-C2-N3-C4 3°; C2-N3-C4-C5 -75°; O1-C2-C13-C14 173°; C15 on C16 equatorial; N22 on C21 equatorial | 1.8
4: O1-C2-N3-C4 2°; C2-N3-C4-C5 -74°; O1-C2-C13-C14 -63°; C15 on C16 equatorial; N22 on C21 equatorial | 5.4
5: O1-C2-N3-C4 4°; C2-N3-C4-C5 -77°; O1-C2-C13-C14 156°; C15 on C16 equatorial; N22 on C21 equatorial | 7.3

## CP(C)C(c1ccccc1)c1ccccc1

1: C1-P2-C4-C5 68°; P2-C4-C5-C6 -140°; P2-C4-C11-C12 -69° | 0.0
2: C1-P2-C4-C5 66°; P2-C4-C5-C6 -129°; P2-C4-C11-C12 -56° | 0.2
3: C1-P2-C4-C5 85°; P2-C4-C5-C6 172°; P2-C4-C11-C12 -92° | 6.6
4: C1-P2-C4-C5 -175°; P2-C4-C5-C6 -38°; P2-C4-C11-C12 -77° | 8.7

## O=C(O)CC/C(O)=C/S

1: O1-C2-O3-H10 -1°; O1-C2-C4-C5 -18°; C2-C4-C5-C6 -74°; C4-C5-C6-O7 -64°; C5-C6-O7-H15 179° | 0.0
2: O1-C2-O3-H10 -1°; O1-C2-C4-C5 -21°; C2-C4-C5-C6 -74°; C4-C5-C6-O7 -68°; C5-C6-O7-H15 178° | 0.3
3: O1-C2-O3-H10 -2°; O1-C2-C4-C5 -10°; C2-C4-C5-C6 76°; C4-C5-C6-O7 -69°; C5-C6-O7-H15 7°; hydrogen bond O7-H···O1 1.83 Å | 1.5
4: O1-C2-O3-H10 0°; O1-C2-C4-C5 -122°; C2-C4-C5-C6 63°; C4-C5-C6-O7 67°; C5-C6-O7-H15 -178° | 3.2
5: O1-C2-O3-H10 1°; O1-C2-C4-C5 29°; C2-C4-C5-C6 70°; C4-C5-C6-O7 -176°; C5-C6-O7-H15 -180° | 3.4

17
O=C(O)CC/C(O)=C/S conformer 1, 0.0 kJ/mol
O -0.6626 0.7132 -1.9930
C -0.2565 -0.4119 -1.8660
O 0.5097 -1.0165 -2.7959
C -0.5483 -1.3274 -0.7088
C -1.0522 -0.5696 0.5140
C 0.0426 0.1842 1.1944
O 0.9878 -0.6372 1.7069
C 0.0950 1.5214 1.2782
S 1.3888 2.3079 2.1829
H 0.6165 -0.3801 -3.5140
H 0.3439 -1.9066 -0.4787
H -1.3024 -2.0363 -1.0555
H -1.8380 0.1232 0.2231
H -1.4660 -1.2843 1.2261
H 1.6640 -0.0724 2.1115
H -0.6782 2.1235 0.8300
H 2.1559 2.6690 1.1448

17
O=C(O)CC/C(O)=C/S conformer 2, 0.3 kJ/mol
O 1.1508 -1.7260 -1.0441
C 1.7422 -0.7324 -0.7124
O 2.7263 -0.1904 -1.4570
C 1.5262 0.0333 0.5646
C 0.1616 -0.2559 1.1814
C -0.9389 0.4180 0.4303
O -0.8901 1.7647 0.5471
C -1.8602 -0.2325 -0.2955
S -3.0446 0.6684 -1.2435
H 2.8243 -0.7596 -2.2309
H 2.3237 -0.2708 1.2452
H 1.6621 1.0958 0.3738
H 0.1495 0.1135 2.2071
H -0.0149 -1.3285 1.1945
H -1.6160 2.1207 0.0117
H -1.8241 -1.3065 -0.3791
H -4.0779 0.5881 -0.3934

17
O=C(O)CC/C(O)=C/S conformer 3, 1.5 kJ/mol
O -1.8720 -1.0850 0.7508
C -1.5050 -1.3484 -0.3719
O -1.9327 -2.4397 -1.0191
C -0.5545 -0.5371 -1.2034
C -0.2296 0.8419 -0.6251
C 0.7268 0.8362 0.5294
O 0.2954 0.3132 1.7102
C 1.9656 1.3343 0.4405
S 3.1355 1.3648 1.7443
H -2.5144 -2.9160 -0.4126
H 0.3534 -1.1292 -1.3333
H -1.0022 -0.4422 -2.1929
H -1.1593 1.3327 -0.3260
H 0.2108 1.4429 -1.4184
H -0.5755 -0.0893 1.5763
H 2.3059 1.7707 -0.4852
H 2.3517 0.7502 2.6364

17
O=C(O)CC/C(O)=C/S conformer 4, 3.2 kJ/mol
O 1.6998 1.7966 -0.7576
C 0.9032 1.0537 -1.2654
O 1.2775 0.0255 -2.0608
C -0.5913 1.1273 -1.1197
C -1.1775 -0.1719 -0.5538
C -0.6727 -0.4401 0.8252
O -1.1186 0.4649 1.7208
C 0.1655 -1.4430 1.1298
S 0.6794 -1.7056 2.7969
H 2.2415 0.0538 -2.0986
H -0.8187 1.9687 -0.4722
H -1.0178 1.3126 -2.1058
H -0.9260 -1.0087 -1.2006
H -2.2631 -0.0779 -0.5168
H -0.7189 0.2423 2.5759
H 0.4828 -2.1345 0.3657
H 1.8549 -1.0636 2.7371

## O=C(O)CC/C(O)=C\S

1: O1-C2-O3-H10 -1°; O1-C2-C4-C5 -6°; C2-C4-C5-C6 75°; C4-C5-C6-O7 -77°; C5-C6-O7-H15 13°; hydrogen bond O7-H···O1 1.85 Å | 0.0
2: O1-C2-O3-H10 -1°; O1-C2-C4-C5 -9°; C2-C4-C5-C6 77°; C4-C5-C6-O7 -73°; C5-C6-O7-H15 9°; hydrogen bond O7-H···O1 1.84 Å | 1.2
3: O1-C2-O3-H10 -1°; O1-C2-C4-C5 -18°; C2-C4-C5-C6 -70°; C4-C5-C6-O7 -62°; C5-C6-O7-H15 180° | 8.4
4: O1-C2-O3-H10 0°; O1-C2-C4-C5 2°; C2-C4-C5-C6 -177°; C4-C5-C6-O7 70°; C5-C6-O7-H15 -177° | 10.9

17
O=C(O)CC/C(O)=C\S conformer 1, 0.0 kJ/mol
O 2.4378 0.0358 0.3291
C 1.6919 -0.2025 1.2518
O 2.1291 -0.7469 2.3944
C 0.2159 0.0693 1.2844
C -0.3053 0.8268 0.0638
C -0.4048 0.0014 -1.1843
O 0.7533 -0.2630 -1.8407
C -1.5455 -0.4772 -1.7054
S -3.1084 -0.3142 -0.9168
H 3.0767 -0.8996 2.2867
H 0.0193 0.6324 2.1974
H -0.2960 -0.8873 1.4025
H -1.2972 1.2044 0.2975
H 0.3438 1.6820 -0.1358
H 1.4964 -0.0249 -1.2671
H -1.4919 -1.0687 -2.6082
H -3.7151 0.4322 -1.8494

17
O=C(O)CC/C(O)=C\S conformer 2, 1.2 kJ/mol
O -0.4695 -2.1552 1.0860
C -0.6875 -1.0969 1.6305
O -1.4627 -1.0066 2.7185
C -0.1482 0.2391 1.2103
C 0.9214 0.1752 0.1195
C 0.3817 -0.0801 -1.2563
O -0.0667 -1.3333 -1.5163
C 0.3217 0.8229 -2.2478
S 0.9856 2.4486 -2.1290
H -1.7803 -1.8986 2.9095
H -0.9940 0.8519 0.8928
H 0.2500 0.7153 2.1065
H 1.4456 1.1262 0.1091
H 1.6456 -0.6042 0.3652
H -0.0927 -1.8369 -0.6890
H -0.0783 0.5090 -3.2014
H -0.1715 3.1237 -2.1082

17
O=C(O)CC/C(O)=C\S conformer 3, 8.4 kJ/mol
O -1.3161 1.0709 -1.1191
C -0.2975 1.5925 -0.7425
O -0.2227 2.9086 -0.4673
C 1.0287 0.9115 -0.5519
C 0.9131 -0.6062 -0.4613
C 0.2550 -1.0495 0.8017
O 0.9842 -0.6576 1.8929
C -0.8961 -1.7227 0.9169
S -1.9067 -2.2455 -0.4302
H -1.0979 3.2746 -0.6480
H 1.5082 1.3254 0.3330
H 1.6479 1.1939 -1.4055
H 0.3617 -1.0009 -1.3102
H 1.9206 -1.0254 -0.4787
H 0.5353 -0.9492 2.6908
H -1.2537 -1.9931 1.9037
H -2.1640 -1.0272 -0.9244

17
O=C(O)CC/C(O)=C\S conformer 4, 10.9 kJ/mol
O 0.0796 2.2984 1.9119
C 0.8778 2.0261 1.0545
O 1.9158 2.8314 0.7455
C 0.8693 0.7881 0.2045
C -0.3228 -0.1070 0.5184
C -0.2723 -1.3690 -0.2726
O 0.7413 -2.1760 0.1572
C -1.0702 -1.7191 -1.2921
S -2.2730 -0.6396 -1.9861
H 1.8469 3.5961 1.3307
H 1.8104 0.2619 0.3678
H 0.8656 1.0978 -0.8418
H -1.2509 0.4178 0.3126
H -0.3091 -0.3646 1.5775
H 0.7763 -2.9603 -0.3974
H -0.9161 -2.6723 -1.7849
H -3.3686 -1.3098 -1.6056

## O=C(Oc1nnns1)c1cccnn1

1: O1-C2-O3-C4 1°; C2-O3-C4-N5 -179°; O1-C2-C9-C10 3° | 0.0
2: O1-C2-O3-C4 0°; C2-O3-C4-N5 180°; O1-C2-C9-C10 -179° | 1.7
3: O1-C2-O3-C4 5°; C2-O3-C4-N5 78°; O1-C2-C9-C10 -4° | 14.6

17
O=C(Oc1nnns1)c1cccnn1 conformer 1, 0.0 kJ/mol
O -1.3960 -1.1573 -0.1562
C -0.6206 -0.2940 0.1571
O -0.8219 0.5529 1.1950
C -1.9509 0.4065 1.9233
N -2.1570 1.2244 2.9144
N -3.3253 0.9269 3.5341
N -3.9800 -0.0604 3.0509
S -3.1965 -0.7437 1.7363
C 0.6636 -0.0399 -0.5516
C 0.9571 -0.8147 -1.6731
C 2.1562 -0.5551 -2.2961
C 2.9508 0.4475 -1.7452
N 2.6152 1.1566 -0.6668
N 1.4585 0.9098 -0.0647
H 0.2627 -1.5695 -2.0096
H 2.4776 -1.0989 -3.1713
H 3.9065 0.7091 -2.1764

17
O=C(Oc1nnns1)c1cccnn1 conformer 2, 1.7 kJ/mol
O -0.4070 -0.8957 1.9568
C -0.1703 -0.4716 0.8673
O 0.1993 -1.2764 -0.1842
C 0.2970 -2.6049 0.0318
N 0.6455 -3.3677 -0.9638
N 0.6931 -4.6638 -0.5666
N 0.3990 -4.8833 0.6582
S 0.0211 -3.4677 1.4751
C -0.2190 0.9510 0.4241
C 0.0663 1.3293 -0.8873
C -0.0168 2.6764 -1.1649
C -0.3741 3.5195 -0.1185
N -0.6359 3.0970 1.1208
N -0.5574 1.8034 1.3921
H 0.3349 0.5973 -1.6324
H 0.1849 3.0698 -2.1497
H -0.4605 4.5874 -0.2586

17
O=C(Oc1nnns1)c1cccnn1 conformer 3, 14.6 kJ/mol
O 1.3480 -0.7879 0.8899
C 0.5935 -0.3608 0.0685
O 0.6895 -0.6428 -1.2689
C 1.6476 -1.5377 -1.6067
N 1.5101 -2.8200 -1.4471
N 2.5915 -3.4721 -1.9315
N 3.5132 -2.7425 -2.4379
S 3.1113 -1.1117 -2.3533
C -0.5466 0.5520 0.3663
C -0.7978 0.8691 1.7009
C -1.8562 1.7153 1.9375
C -2.5629 2.1705 0.8265
N -2.2713 1.8358 -0.4304
N -1.2522 1.0158 -0.6612
H -0.1774 0.4566 2.4822
H -2.1346 2.0219 2.9342
H -3.4057 2.8384 0.9310